Reaction enthalpies from bond strengths (computed, gas phase, 298.15 K, bond dissociation enthalpies in kJ/mol, ±3 kJ/mol)

COc1cccc(C(=O)OCC(C)(C)C)c1 + hydrogen fluoride, F -> CC(C)(C)F + COC(=O)c1cccc(OC)c1; broken C-C in COc1cccc(C(=O)OCC(C)(C)C)c1 366.6, F-H in hydrogen fluoride, F 570.3; formed C-F in CC(C)(C)F 488.6, C-H in COC(=O)c1cccc(OC)c1 414.8; ΔH 936.9 - 903.4 = 33.5 kJ/mol

COc1cccc(C(=O)OCNC(C)=O)c1 + hydrogen, [H][H] -> COc1cccc(C(=O)O)c1 + N-methylacetamide, CNC(C)=O; broken O-C in COc1cccc(C(=O)OCNC(C)=O)c1 363.2, H-H in hydrogen, [H][H] 435.4; formed O-H in COc1cccc(C(=O)O)c1 458.1, C-H in N-methylacetamide, CNC(C)=O 391.9; ΔH 798.6 - 850.0 = -51.4 kJ/mol